Bond lengths and angles, computed (gas phase, atoms numbered as in the SMILES, hydrogens last)

NNc1c(/C(Cl)=N\O)cnc2ncoc12

bond     length (Å)
N1-N2    1.410
N2-C3    1.368
C3:C4    1.412
C4-C5    1.473
C5-Cl6   1.728
C5=N7    1.278
N7-O8    1.405
C4:C9    1.406
C9:N10   1.328
N10:C11  1.331
C11:N12  1.395
N12:C13  1.283
C13:O14  1.365
O14:C15  1.374
C15:C3   1.395
C15:C11  1.388
N1-H16   1.013
N1-H17   1.010
N2-H18   1.006
O8-H19   0.961
C9-H20   1.083
C13-H21  1.076

angle        value (degrees)
N1-N2-C3     121.4
N2-C3-C4     122.8
N2-C3-C15    124.9
C4-C3-C15    112.2
C3-C4-C5     121.7
C3-C4-C9     120.7
C5-C4-C9     117.6
C4-C5-Cl6    116.5
C4-C5-N7     129.6
Cl6-C5-N7    113.8
C5-N7-O8     111.2
C4-C9-N10    126.1
C9-N10-C11   113.0
N10-C11-N12  126.0

NNc1c([C@@H](O)C(=O)CCl)nc(N)c(/C=N\O)c1S(=O)(=O)CF

bond     length (Å)
N1-N2    1.412
N2-C3    1.401
C3:C4    1.404
C4-C5    1.519
C5-O6    1.411
C5-C7    1.524
C7=O8    1.208
C7-C9    1.510
C9-Cl10  1.787
C4:N11   1.334
N11:C12  1.330
C12-N13  1.376
C12:C14  1.410
C14-C15  1.483
C15=N16  1.276
N16-O17  1.408
C14:C18  1.396
C18-S19  1.779
S19=O20  1.435
S19=O21  1.427
S19-C22  1.791
C22-F23  1.364
C18:C3   1.412
N1-H24   1.009
N1-H25   1.014
N2-H26   1.010
C5-H27   1.088
O6-H28   0.968
C9-H29   1.083
C9-H30   1.084
N13-H31  1.007
N13-H32  1.006
C15-H33  1.080
O17-H34  0.960
C22-H35  1.090
C22-H36  1.087

angle       value (degrees)
N1-N2-C3    117.9
N2-C3-C4    125.5
N2-C3-C18   118.8
C4-C3-C18   115.7
C3-C4-C5    123.2
C3-C4-N11   122.4
C5-C4-N11   114.3
C4-C5-O6    110.1
C4-C5-C7    109.2
O6-C5-C7    109.3
C5-C7-O8    120.0
C5-C7-C9    118.0
O8-C7-C9    121.8
C7-C9-Cl10  107.3